Calculated forces (eV/Å, ±0.009) and positions (Å), a distorted molecule. Atoms in the order of the SMILES, hydrogens last

CC(=O)c1cccnc1:

Energy above the relaxed shape: 3.039 eV

Forces:
C1 -0.172 3.983 2.516
C2 -7.983 12.539 -2.859
O3 8.061 -13.032 2.427
C4 4.372 -2.821 -0.074
C5 -4.240 9.188 -1.531
C6 0.167 -10.096 2.483
C7 1.097 7.073 -1.170
N8 -6.298 -1.659 1.927
C9 0.617 3.120 -1.508
H10 -0.780 0.290 -1.368
H11 -1.117 -2.444 0.899
H12 0.370 -1.490 -1.423
H13 2.161 -3.912 0.887
H14 3.488 0.169 -1.008
H15 -0.495 -1.130 -0.228
H16 0.751 0.224 0.032

Positions:
C1 -2.050 -1.258 0.932
C2 -0.607 -1.400 0.665
O3 -0.112 -2.348 0.840
C4 0.015 -0.187 0.038
C5 1.440 -0.452 -0.307
C6 2.055 0.785 -0.849
C7 1.398 1.854 -1.060
N8 0.227 2.129 -0.682
C9 -0.531 1.030 -0.138
H10 -2.599 -0.919 0.109
H11 -2.419 -2.112 1.342
H12 -2.215 -0.413 1.740
H13 1.919 -1.275 -0.072
H14 3.015 0.630 -1.089
H15 1.970 2.782 -1.358
H16 -1.596 1.208 0.066